**Bonds broken and formed (computed, isolated molecules, 298.15 K, bond dissociation enthalpies in kJ/mol, machine-learned potential, ±2 kJ/mol)**

N#CC=CC#N + S → N#CC=CS + C#N
Broken: C-C in N#CC=CC#N 546.1, S-H in S 380.5
Formed: C-S in N#CC=CS 382.0, C-H in C#N 528.3
ΔH = 926.6 - 910.3 = 16.3 kJ/mol

Fc1ccc(Br)s1 + ClCl → Fc1cc(Cl)c(Br)s1 + Cl
Broken: C-H in Fc1ccc(Br)s1 488.6, Cl-Cl in ClCl 242.0
Formed: C-Cl in Fc1cc(Cl)c(Br)s1 410.6, H-Cl in Cl 431.1
ΔH = 730.6 - 841.7 = -111.1 kJ/mol

Cc1ncc(CO)s1 + F → OCF + Cc1nccs1
Broken: C-C in Cc1ncc(CO)s1 439.0, F-H in F 570.3
Formed: C-F in OCF 487.8, C-H in Cc1nccs1 495.5
ΔH = 1009.3 - 983.3 = 26.0 kJ/mol